# Conformers (computed, isolated molecules, atoms numbered as in the SMILES, hydrogens last, ±0.4 kJ/mol)

## C[C@H]1CS[C@](C(=O)NCc2ccncn2)([N+](=O)[O-])O1

conformer	shape	energy above the lowest (kJ/mol)
1	S4-C5-C6-O7 -166°; C5-C6-N8-C9 178°; C6-N8-C9-C10 175°; N8-C9-C10-C11 -177°; S4-C5-N16-O17 68°	0.00
2	S4-C5-C6-O7 -55°; C5-C6-N8-C9 -180°; C6-N8-C9-C10 -90°; N8-C9-C10-C11 20°; S4-C5-N16-O17 156°	1.82
3	S4-C5-C6-O7 -168°; C5-C6-N8-C9 170°; C6-N8-C9-C10 -81°; N8-C9-C10-C11 98°; S4-C5-N16-O17 -109°	2.35
4	S4-C5-C6-O7 -58°; C5-C6-N8-C9 -178°; C6-N8-C9-C10 171°; N8-C9-C10-C11 -176°; S4-C5-N16-O17 -30°	3.03
5	S4-C5-C6-O7 -60°; C5-C6-N8-C9 -172°; C6-N8-C9-C10 81°; N8-C9-C10-C11 -94°; S4-C5-N16-O17 158°	5.36

## C[C@H]1CS[C@@](C(=O)NCc2ccncn2)([N+](=O)[O-])O1

conformer	shape	energy above the lowest (kJ/mol)
1	S4-C5-C6-O7 29°; C5-C6-N8-C9 176°; C6-N8-C9-C10 -80°; N8-C9-C10-C11 99°; S4-C5-N16-O17 -101°	0.00
2	S4-C5-C6-O7 28°; C5-C6-N8-C9 174°; C6-N8-C9-C10 -80°; N8-C9-C10-C11 102°; S4-C5-N16-O17 -101°	0.05
3	S4-C5-C6-O7 47°; C5-C6-N8-C9 -171°; C6-N8-C9-C10 82°; N8-C9-C10-C11 -90°; S4-C5-N16-O17 41°	0.10
4	S4-C5-C6-O7 42°; C5-C6-N8-C9 173°; C6-N8-C9-C10 -102°; N8-C9-C10-C11 139°; S4-C5-N16-O17 -125°	1.72
5	S4-C5-C6-O7 70°; C5-C6-N8-C9 -175°; C6-N8-C9-C10 84°; N8-C9-C10-C11 -89°; S4-C5-N16-O17 165°	6.46

## NC(=O)CCc1ccncc1

conformer	shape	energy above the lowest (kJ/mol)
1	H12-N1-C2-O3 171°; N1-C2-C4-C5 139°; C2-C4-C5-C6 -69°; C4-C5-C6-C7 88°	0.00
2	H12-N1-C2-O3 -6°; N1-C2-C4-C5 177°; C2-C4-C5-C6 180°; C4-C5-C6-C7 89°	4.41
3	H12-N1-C2-O3 5°; N1-C2-C4-C5 -156°; C2-C4-C5-C6 -176°; C4-C5-C6-C7 89°	4.43

## CO[C@H]1CCC[C@@]2(C(C)(C)C)NCC[C@H]12

conformer	shape	energy above the lowest (kJ/mol)
1	C1-O2-C3-C4 150°; C6-C7-C8-C9 151°; O2 on C3 equatorial; C8 on C7 axial; N12 on C7 equatorial; C14 on C15 equatorial	0.00
2	C1-O2-C3-C4 73°; C6-C7-C8-C9 -41°; O2 on C3 equatorial; C8 on C7 axial; N12 on C7 equatorial; C14 on C15 equatorial	1.74
3	C1-O2-C3-C4 152°; C6-C7-C8-C9 76°; O2 on C3 equatorial; C8 on C7 axial; N12 on C7 equatorial; C14 on C15 equatorial	3.13
4	C1-O2-C3-C4 -67°; C6-C7-C8-C9 -88°; O2 on C3 equatorial; C8 on C7 axial; N12 on C7 equatorial; C14 on C15 equatorial	9.43

## O=C(c1cnccn1)c1ccnc(/N=N/[C@H]2CCS[C@@H](O)C2)n1

conformer	shape	energy above the lowest (kJ/mol)
1	O1-C2-C3-C4 -30°; O1-C2-C9-C10 -32°; N12-C13-N14-N15 -38°; N14-N15-C16-C17 121°; S19-C20-O21-H35 83°; N15 on C16 axial; O21 on C20 axial; hydrogen bond O21-H···N15 2.05 Å	0.00
2	O1-C2-C3-C4 -31°; O1-C2-C9-C10 -30°; N12-C13-N14-N15 43°; N14-N15-C16-C17 -109°; S19-C20-O21-H35 96°; N15 on C16 axial; O21 on C20 axial; hydrogen bond O21-H···N14 1.90 Å	6.91
3	O1-C2-C3-C4 6°; O1-C2-C9-C10 -133°; N12-C13-N14-N15 43°; N14-N15-C16-C17 102°; S19-C20-O21-H35 83°; N15 on C16 axial; O21 on C20 axial; hydrogen bond O21-H···N15 2.02 Å	9.95
4	O1-C2-C3-C4 33°; O1-C2-C9-C10 33°; N12-C13-N14-N15 -136°; N14-N15-C16-C17 151°; S19-C20-O21-H35 -45°; N15 on C16 axial; O21 on C20 axial	10.85
5	O1-C2-C3-C4 -8°; O1-C2-C9-C10 133°; N12-C13-N14-N15 -60°; N14-N15-C16-C17 144°; S19-C20-O21-H35 -44°; N15 on C16 axial; O21 on C20 axial	23.38

## C=C[C@H](CO)[C@H]1Cc2ncnc(C)c2S[C@@H]1OCC

conformer	shape	energy above the lowest (kJ/mol)
1	C1-C2-C3-C4 -122°; C2-C3-C4-O5 -68°; C3-C4-O5-H26 176°; C2-C3-C6-C7 174°; S15-C16-O17-C18 71°	0.00
2	C1-C2-C3-C4 -123°; C2-C3-C4-O5 -65°; C3-C4-O5-H26 -83°; C2-C3-C6-C7 176°; S15-C16-O17-C18 72°	8.64
3	C1-C2-C3-C4 -123°; C2-C3-C4-O5 177°; C3-C4-O5-H26 -46°; C2-C3-C6-C7 66°; S15-C16-O17-C18 71°	18.76
4	C1-C2-C3-C4 -128°; C2-C3-C4-O5 -50°; C3-C4-O5-H26 -50°; C2-C3-C6-C7 -80°; S15-C16-O17-C18 76°; hydrogen bond O5-H···O17 1.83 Å	19.18
5	C1-C2-C3-C4 -115°; C2-C3-C4-O5 155°; C3-C4-O5-H26 -179°; C2-C3-C6-C7 -180°; S15-C16-O17-C18 72°	19.71